Conformers, calculated (isolated molecules, atoms numbered as in the SMILES, hydrogens last, machine-learned potential, ±0.1 kcal/mol):

COC/C=C\P(C)C

conformer,shape,relative energy (kcal/mol)
1,C1-O2-C3-C4 -71°; O2-C3-C4-C5 124°; C4-C5-P6-C7 125°,0.00
2,C1-O2-C3-C4 73°; O2-C3-C4-C5 -117°; C4-C5-P6-C7 128°,0.02
3,C1-O2-C3-C4 180°; O2-C3-C4-C5 137°; C4-C5-P6-C7 120°,0.19
4,C1-O2-C3-C4 76°; O2-C3-C4-C5 24°; C4-C5-P6-C7 64°,0.67
5,C1-O2-C3-C4 179°; O2-C3-C4-C5 96°; C4-C5-P6-C7 163°,0.84

COC/C=C/SC

conformer,shape,relative energy (kcal/mol)
1,C1-O2-C3-C4 -70°; O2-C3-C4-C5 116°; C4-C5-S6-C7 -155°,0.00
2,C1-O2-C3-C4 69°; O2-C3-C4-C5 -119°; C4-C5-S6-C7 178°,0.10
3,C1-O2-C3-C4 177°; O2-C3-C4-C5 127°; C4-C5-S6-C7 148°,0.18
4,C1-O2-C3-C4 180°; O2-C3-C4-C5 0°; C4-C5-S6-C7 -179°,0.28
5,C1-O2-C3-C4 -81°; O2-C3-C4-C5 -12°; C4-C5-S6-C7 175°,0.91

COC/C=C\SC

conformer,shape,relative energy (kcal/mol)
1,C1-O2-C3-C4 72°; O2-C3-C4-C5 -129°; C4-C5-S6-C7 157°,0.00
2,C1-O2-C3-C4 179°; O2-C3-C4-C5 146°; C4-C5-S6-C7 -154°,0.12

COC/C=C\[Si](C)(C)C

conformer,shape,relative energy (kcal/mol)
1,C1-O2-C3-C4 -180°; O2-C3-C4-C5 0°; C4-C5-Si6-C7 64°,0.00
2,C1-O2-C3-C4 70°; O2-C3-C4-C5 -134°; C4-C5-Si6-C7 -58°,0.14
3,C1-O2-C3-C4 -72°; O2-C3-C4-C5 -43°; C4-C5-Si6-C7 -155°,0.27
4,C1-O2-C3-C4 177°; O2-C3-C4-C5 127°; C4-C5-Si6-C7 -178°,0.38
5,C1-O2-C3-C4 177°; O2-C3-C4-C5 124°; C4-C5-Si6-C7 63°,0.41